Isomers, calculated (gas phase, 298.15 K)

C8H6N2O (±2 kJ/mol):

isomer: ΔH relative to the lowest isomer listed (kJ/mol)
c1cc(-c2ccon2)ccn1: 0.0
N#C/N=C/C=C/c1ccco1: 29.9

C9H11FS (±2 kJ/mol):

Cc1ccc(C[C@@H](F)S)cc1: 0.0
CS[C@@H](F)Cc1ccccc1: 17.2
CSC[C@@H](F)c1ccccc1: 17.8
CSCCc1ccc(F)cc1: 20.2
F[C@@H]1CC[C@@H](c2cccs2)C1: 20.9
C=C(C)[C@@H](F)Cc1cccs1: 75.4
C=CC[C@@H](F)Cc1cccs1: 82.0
C=CCC[C@@H](F)c1cccs1: 89.2
FC[C@@H]1CC[C@H]1c1cccs1: 102.5
F[C@@H](CC1CC1)c1cccs1: 115.5
C=C[C@@H](CF)S/C=C\C#CC: 290.1
C#CC/C=C\S[C@@H](C=C)CF: 321.5

C6H13BO2 (±0.8 kJ/mol):

CC(C)/C=C/CB(O)O: 0.0
CC(C)/C=C\CB(O)O: 2.1